# Tautomers, calculated (isolated molecules, 298.15 K, ±2 kJ/mol)

| tautomer A | tautomer B | ΔH (A to B) (kJ/mol) | ΔG (A to B) (kJ/mol) |
| --- | --- | --- | --- |
| S=C1CC(c2ccccc2)=C(C2CC2)O1 | Sc1cc(-c2ccccc2)c(C2CC2)o1 | -17 | -19 |
| C#CC=C(O)ON=COC | C#CCC(=O)ON=COC | -58 | -60 |
| O=C(O)C(Nc1cccs1)=C(O)O | O=C(O)C(Nc1cccs1)C(=O)O | -28 | -28 |
| O=C(O)C(=Nc1cccs1)C(O)O | O=C(O)C(Nc1cccs1)C(=O)O | -101 | -100 |
| O=C(O)C(N=C1CC=CS1)=C(O)O | O=C(O)C(Nc1cccs1)C(=O)O | -60 | -61 |
| O=C(O)C(N=C1CC=CS1)C(=O)O | O=C(O)C(Nc1cccs1)C(=O)O | -30 | -30 |
| O=C(OC=[N+]([O-])O)OCF | O=C(OCF)OC[N+](=O)[O-] | -73 | -71 |
| CC(=O)NCNC(O)=NCc1ccccc1 | CC(=O)NCNC(=O)NCc1ccccc1 | -70 | -70 |
| C=C(O)NCNC(O)=NCc1ccccc1 | CC(=O)NCNC(=O)NCc1ccccc1 | -182 | -186 |
| CC(O)=NCN=C(O)NCc1ccccc1 | CC(=O)NCNC(=O)NCc1ccccc1 | -118 | -123 |
| C=C(O)NCN=C(O)NCc1ccccc1 | CC(=O)NCNC(=O)NCc1ccccc1 | -176 | -179 |
| C=C(O)OCN(C)C=CCC#N | CC(=O)OCN(C)C=CCC#N | -111 | -112 |
| COc1ccc(CC(N)=O)cc1 | COc1ccc(CC(=N)O)cc1 | 46 | 48 |
| COc1ccc(C=C(N)O)cc1 | COc1ccc(CC(=N)O)cc1 | -41 | -41 |
| CCOc1cc(C(=N)O)[nH]c(=S)c1C(Br)Oc1cc[nH]n1 | CCOc1cc(C(N)=O)nc(S)c1C(Br)Oc1ccn[nH]1 | -81 | -82 |
| CCOc1cc(C(=N)O)nc(S)c1C(Br)Oc1ccn[nH]1 | CCOc1cc(C(N)=O)nc(S)c1C(Br)Oc1ccn[nH]1 | -63 | -65 |
| CCOc1cc(C(=N)O)nc(S)c1C(Br)Oc1cc[nH]n1 | CCOc1cc(C(N)=O)nc(S)c1C(Br)Oc1ccn[nH]1 | -36 | -38 |
| CCOc1cc(C(N)=O)nc(S)c1C(Br)Oc1cc[nH]n1 | CCOc1cc(C(N)=O)nc(S)c1C(Br)Oc1ccn[nH]1 | 9 | 10 |
| C=C(O)Oc1cc(C2CC2)on1 | CC(=O)Oc1cc(C2CC2)on1 | -97 | -100 |
| CN(C)COC(O)C(=N)CO | CN(C)COC(=O)C(N)CO | -80 | -87 |
| CN(C)COC(O)C(N)C=O | CN(C)COC(=O)C(N)CO | -71 | -70 |
| CN(C)COC(O)C(N)=CO | CN(C)COC(=O)C(N)CO | -82 | -86 |
| CN(C)COC(O)=C(N)CO | CN(C)COC(=O)C(N)CO | -95 | -101 |
| COC(O)=CC1=CC=NC(=O)C1 | COC(=O)Cc1ccnc(O)c1 | -172 | -171 |
| COC(=O)C=C1C=CNC(O)=C1 | COC(=O)Cc1ccnc(O)c1 | -69 | -69 |
| COC(=O)C=C1C=CN=C(O)C1 | COC(=O)Cc1ccnc(O)c1 | -80 | -79 |
| COC(=O)CC1=CC=NC(=O)C1 | COC(=O)Cc1ccnc(O)c1 | -92 | -89 |